## Computed geometry (isolated molecules, Å, at the energy minimum)

28
C9H17NO
H 2.342 0.279 0.631
C -2.059 -1.739 0.071
C 1.316 1.383 -0.923
C -0.814 -0.877 0.257
C 1.900 1.272 0.492
C 0.968 1.583 1.663
H 0.675 -0.429 2.357
H -1.304 0.449 -1.322
H 0.349 2.451 1.421
H 2.107 1.760 -1.574
C -1.018 -1.579 -1.990
N -1.052 0.144 1.264
C 0.803 0.091 -1.557
H -1.839 -0.136 1.830
H 0.034 -1.519 0.541
H 0.527 2.139 -0.937
H -1.439 -1.304 -2.957
C -0.592 -0.367 -1.168
H 1.590 1.867 2.516
H -0.369 0.777 3.102
H -2.949 -1.107 0.179
H 0.806 0.224 -2.642
H 2.731 1.976 0.556
H -0.164 -2.243 -2.163
O -2.005 -2.281 -1.236
H -2.118 -2.555 0.791
H 1.512 -0.719 -1.352
C 0.062 0.462 2.150

Structure: C1CCN[C@H]2COC[C@@H]2CC1